# Electron affinities of radicals, calculated (isolated molecules, 298.15 K, machine-learned potential, ±0.03 eV)

radical: anion | electron affinity (eV)
- CN(C)c1c[nH]c2cc(C[NH])ccc12: CN(C)c1c[nH]c2cc(C[NH-])ccc12 | 0.949
- CN(C)C1=C[N]c2cc(CN)ccc21: CN(C)c1c[n-]c2cc(CN)ccc12 | 2.010
- CN(C)C1=C[N]c2cc(CO)ccc21: CN(C)c1c[n-]c2cc(CO)ccc12 | 2.093
- CN(C)c1c[nH]c2cc(C[O])ccc12: CN(C)c1c[nH]c2cc(C[O-])ccc12 | 2.107